Isomers of C6H11NO5, computed (isolated molecules, 298.15 K, ±0.5 kcal/mol)

isomer: enthalpy above the lowest of these (kcal/mol)
- CC(=O)O[C@H](O)C(=O)OCCN: 0.0
- CC(=O)OCOC(=O)[C@H](O)CN: 0.2
- CN(C)COC(=O)[C@H](O)C(=O)O: 4.2
- COCOC(=O)[C@H](O)NC(C)=O: 5.5
- CN(C)[C@H](O)C(=O)OCC(=O)O: 6.2